**Electron affinities of radicals (calculated, gas phase, 298.15 K, machine-learned potential, ±0.5 kcal/mol)**

radical: anion | electron affinity (kcal/mol)
Cc1ncc(C=N[O])cn1: Cc1ncc(C=N[O-])cn1 | 50.6